Computed conformers (gas phase, atoms numbered as in the SMILES, hydrogens last, ±0.1 kcal/mol)

CC#CCOC(=O)CNC(C)=O

conformer: shape | ΔE (kcal/mol)
1: C3-C4-O5-C6 80°; C4-O5-C6-O7 4°; O5-C6-C8-N9 -177°; C6-C8-N9-C10 -179°; C8-N9-C10-C11 179° | 0.00
2: C3-C4-O5-C6 -179°; C4-O5-C6-O7 0°; O5-C6-C8-N9 180°; C6-C8-N9-C10 -178°; C8-N9-C10-C11 179° | 0.06
3: C3-C4-O5-C6 81°; C4-O5-C6-O7 2°; O5-C6-C8-N9 -171°; C6-C8-N9-C10 85°; C8-N9-C10-C11 -168° | 0.87
4: C3-C4-O5-C6 -178°; C4-O5-C6-O7 0°; O5-C6-C8-N9 173°; C6-C8-N9-C10 -82°; C8-N9-C10-C11 167° | 0.96
5: C3-C4-O5-C6 -179°; C4-O5-C6-O7 0°; O5-C6-C8-N9 173°; C6-C8-N9-C10 -84°; C8-N9-C10-C11 167° | 0.98

CC#CCOC(=O)Cc1ccc(C(F)(F)F)cc1

1: C3-C4-O5-C6 78°; C4-O5-C6-O7 15°; O5-C6-C8-C9 81°; C6-C8-C9-C10 80°; C11-C12-C13-F14 31° | 0.00
2: C3-C4-O5-C6 -180°; C4-O5-C6-O7 2°; O5-C6-C8-C9 86°; C6-C8-C9-C10 85°; C11-C12-C13-F14 -150° | 0.54
3: C3-C4-O5-C6 180°; C4-O5-C6-O7 2°; O5-C6-C8-C9 85°; C6-C8-C9-C10 84°; C11-C12-C13-F14 31° | 0.56
4: C3-C4-O5-C6 178°; C4-O5-C6-O7 2°; O5-C6-C8-C9 81°; C6-C8-C9-C10 -95°; C11-C12-C13-F14 107° | 0.57
5: C3-C4-O5-C6 177°; C4-O5-C6-O7 2°; O5-C6-C8-C9 80°; C6-C8-C9-C10 83°; C11-C12-C13-F14 53° | 0.58

CC#CCOC(=O)Cc1ccc(Cl)cc1

1: C3-C4-O5-C6 80°; C4-O5-C6-O7 10°; O5-C6-C8-C9 84°; C6-C8-C9-C10 84° | 0.00
2: C3-C4-O5-C6 180°; C4-O5-C6-O7 2°; O5-C6-C8-C9 84°; C6-C8-C9-C10 86° | 0.21
3: C3-C4-O5-C6 -180°; C4-O5-C6-O7 2°; O5-C6-C8-C9 85°; C6-C8-C9-C10 84° | 0.21
4: C3-C4-O5-C6 177°; C4-O5-C6-O7 2°; O5-C6-C8-C9 79°; C6-C8-C9-C10 83° | 0.24
5: C3-C4-O5-C6 -178°; C4-O5-C6-O7 2°; O5-C6-C8-C9 92°; C6-C8-C9-C10 74° | 0.25

CC#CCOC(=O)Cc1ccc(OC)cc1

1: C3-C4-O5-C6 178°; C4-O5-C6-O7 3°; O5-C6-C8-C9 81°; C6-C8-C9-C10 90°; C11-C12-O13-C14 -2° | 0.00
2: C3-C4-O5-C6 -176°; C4-O5-C6-O7 -3°; O5-C6-C8-C9 -81°; C6-C8-C9-C10 98°; C11-C12-O13-C14 -179° | 0.05
3: C3-C4-O5-C6 -177°; C4-O5-C6-O7 2°; O5-C6-C8-C9 90°; C6-C8-C9-C10 81°; C11-C12-O13-C14 0° | 0.05
4: C3-C4-O5-C6 178°; C4-O5-C6-O7 2°; O5-C6-C8-C9 82°; C6-C8-C9-C10 82°; C11-C12-O13-C14 -180° | 0.06
5: C3-C4-O5-C6 178°; C4-O5-C6-O7 2°; O5-C6-C8-C9 82°; C6-C8-C9-C10 78°; C11-C12-O13-C14 0° | 0.06